Isomers, computed (gas phase, 298.15 K)

**C18H19NO3S (±1 kcal/mol)**

isomer: enthalpy above the lowest of these (kcal/mol)
NS(=O)(=O)[C@H]1CCCc2cc(O/C=C\c3ccccc3)ccc21: 24.2
CS(=O)(=O)c1ccc2c(c1)C[C@H](NC(=O)c1ccccc1)CC2: 0.0

**C4H6N2O2 (±0.4 kcal/mol)**

NC=C=CC[N+](=O)[O-]: 91.7
N#CCC(=O)[C@H](N)O: 0.0

**C7H11NO4 (±0.5 kcal/mol)**

C#CCC(C[N+](=O)[O-])(OC)OC: 107.5
CC#CC(C[N+](=O)[O-])(OC)OC: 106.8
COC(CCC#N)(OC)C(=O)O: 0.6
COC(C#N)(CCC(=O)O)OC: 0.0

**C8H11N3O (±0.2 kcal/mol)**

O/N=C\N1CCc2[nH]ccc2C1: 2.3
O/N=C/N1CCc2[nH]ccc2C1: 0.0

**C8H19NO2Si (±0.2 kcal/mol)**

CO/C(C[Si](C)(C)C)=N\CCO: 5.0
CO/C(C[Si](C)(C)C)=N/CCO: 0.0

**C9H12O2 (±0.2 kcal/mol)**

O=C[C@@H]1C=C[C@@H](CCO)C=C1: 1.1
O=C[C@@H]1C=C[C@H](CCO)C=C1: 0.0

**C13H19N5O3S2 (±0.3 kcal/mol)**

N#Cc1cnc(S(=O)(=O)N[C@H]2CSCC[C@]2(N)CO)c(CN)c1: 0.3
N#Cc1cnc(S(=O)(=O)N[C@H]2CSCC[C@@]2(N)CO)c(CN)c1: 0.0

**C17H22N6O (±0.3 kcal/mol)**

O[C@H](c1c[nH]cn1)N1C[C@H]2NC[C@H](N[C@@H]3CCc4ccncc43)[C@@H]21: 29.3
O[C@H](c1c[nH]cn1)N1C[C@H]2NC[C@H](N[C@@H]3CCc4ccncc43)[C@H]21: 1.7
O[C@H](c1c[nH]cn1)N1C[C@H]2NC[C@@H](N[C@H]3CCc4ccncc43)[C@H]21: 0.0